Computed conformers of CC(=O)N[C@H](C(=O)O)c1cccs1 (gas phase, atoms numbered as in the SMILES, hydrogens last, from a machine-learned potential, ±0.1 kcal/mol)

| conformer | shape | relative energy (kcal/mol) |
| --- | --- | --- |
| 1 | C1-C2-N4-C5 178°; C2-N4-C5-C6 -154°; N4-C5-C6-O7 -16°; C5-C6-O8-H19 177°; N4-C5-C9-C10 -105° | 0.00 |
| 2 | C1-C2-N4-C5 -173°; C2-N4-C5-C6 -80°; N4-C5-C6-O7 -114°; C5-C6-O8-H19 -4°; N4-C5-C9-C10 -92°; hydrogen bond O8-H···O3 1.74 Å | 0.03 |
| 3 | C1-C2-N4-C5 171°; C2-N4-C5-C6 -63°; N4-C5-C6-O7 -30°; C5-C6-O8-H19 178°; N4-C5-C9-C10 78° | 0.40 |
| 4 | C1-C2-N4-C5 173°; C2-N4-C5-C6 -63°; N4-C5-C6-O7 -31°; C5-C6-O8-H19 178°; N4-C5-C9-C10 78° | 0.56 |
| 5 | C1-C2-N4-C5 173°; C2-N4-C5-C6 -156°; N4-C5-C6-O7 14°; C5-C6-O8-H19 10°; N4-C5-C9-C10 -140° | 1.97 |